# Tautomers, computed (gas phase, 298.15 K, ±1.5 kJ/mol)

tautomer A: tautomer B, ΔH (A to B) (kJ/mol), ΔG (A to B) (kJ/mol)
CC(O)=CC(C)=CO: CC(=O)CC(C)C=O, -55, -58
C=C(O)CC(C)C=O: CC(=O)CC(C)C=O, -48, -53
CC(O)=CC(C)C=O: CC(=O)CC(C)C=O, -37, -41
CC(=O)CC(C)=CO: CC(=O)CC(C)C=O, -25, -28
C=C(O)OCCS: CC(=O)OCCS, -109, -111
COC(O)=CC=O: COC(=O)C=CO, -42, -44
COC(=O)CC=O: COC(=O)C=CO, -15, -8
CNC=C(N)O: CNCC(N)=O, -99, -99
CNCC(=N)O: CNCC(N)=O, -51, -53
N=C(O)C1CCCOC1: NC(=O)C1CCCOC1, -54, -56
NC(O)=C1CCCOC1: NC(=O)C1CCCOC1, -108, -106
COCCCN=O: COCCC=NO, -64, -63
C=COC(O)=CP(C)C: C=COC(=O)CP(C)C, -91, -89
C=C(O)ON=CCOC: COCC=NOC(C)=O, -96, -97